**Reaction thermochemistry, calculated (gas phase, 298.15 K, ±0.7 kcal/mol)**

{"reaction": "CC(=O)Nc1cccc(C(=O)CC(N)=O)c1 + ClCl = NC(=O)CC(=O)c1cccc(NC(=O)CCl)c1 + Cl", "type": "chlorination of a saturated carbon", "heat_of_reaction_kcal_per_mol": -26.3, "delta_g_kcal_per_mol": -25.0}
{"reaction": "CC(=O)Nc1cccc(C(=O)CC(N)=O)c1 + CN = CN=C(CC(N)=O)c1cccc(NC(C)=O)c1 + O", "type": "imine formation with methylamine", "heat_of_reaction_kcal_per_mol": -1.1, "delta_g_kcal_per_mol": 1.0}
{"reaction": "NC(=O)c1ccc(Cl)nn1 + C = Cc1ccc(Cl)nn1 + NC=O", "type": "exchange of groups with methane", "heat_of_reaction_kcal_per_mol": 10.0, "delta_g_kcal_per_mol": 6.9}
{"reaction": "NC(=O)c1ccc(Cl)nn1 + ClCl = NC(=O)c1nnc(Cl)cc1Cl + Cl", "type": "chlorination of the aromatic ring", "heat_of_reaction_kcal_per_mol": -22.2, "delta_g_kcal_per_mol": -21.6}
{"reaction": "C1CC2CCOCC2C1 + ClCl = ClC1CC2CCOCC2C1 + Cl", "type": "chlorination of a saturated carbon", "heat_of_reaction_kcal_per_mol": -30.9, "delta_g_kcal_per_mol": -30.2}
{"reaction": "C1CC2CCOCC2C1 + ClCl = ClC1OCCC2CCCC21 + Cl", "type": "chlorination of a saturated carbon", "heat_of_reaction_kcal_per_mol": -31.4, "delta_g_kcal_per_mol": -31.1}
{"reaction": "CC(=O)CCC(=O)OC(C)CCO = CC(=O)CCC(=O)OC(C)CC=O + [H][H]", "type": "loss of hydrogen from the alcohol", "heat_of_reaction_kcal_per_mol": 19.5, "delta_g_kcal_per_mol": 10.3}
{"reaction": "CC(=O)CCC(=O)OC(C)CCO + CO = COC(C)(O)CCC(=O)OC(C)CCO", "type": "addition of methanol to the carbonyl group", "heat_of_reaction_kcal_per_mol": -3.8, "delta_g_kcal_per_mol": 9.3}